Bond strengths (computed, gas phase, 298.15 K, ±1.9 kJ/mol)

OCCc1c[nH]nn1

bond: radicals formed; bond dissociation enthalpy (kJ/mol)
C-C: [CH2]O + [CH2]c1c[nH]nn1; 334
C-H: OC[CH]c1c[nH]nn1 + [H] (hydrogen atom); 384
C-H: O[CH]Cc1c[nH]nn1 + [H] (hydrogen atom); 395
C-O: [OH] (hydroxyl radical) + [CH2]Cc1c[nH]nn1; 407
N-H: OCCC1=C[N]N=N1 + [H] (hydrogen atom); 439
O-H: [O]CCc1c[nH]nn1 + [H] (hydrogen atom); 447
C-C: [CH2]CO + [c]1c[nH]nn1; 477
C-H: OCCc1[c][nH]nn1 + [H] (hydrogen atom); 509

CCC1CCCC1SC

C-S: CCC1[CH]CCC1 + C[S]; 296
C-S: CCC1CCCC1[S] + [CH3] (methyl radical); 309
C-C: [CH2]C (ethyl radical) + CSC1[CH]CCC1; 358
C-C: [CH3] (methyl radical) + [CH2]C1CCCC1SC; 377
C-H: CCC1CCC[C]1SC + [H] (hydrogen atom); 380
C-H: [CH2]SC1CCCC1CC + [H] (hydrogen atom); 390
C-H: CC[C]1CCCC1SC + [H] (hydrogen atom); 393
C-H: CCC1CC[CH]C1SC + [H] (hydrogen atom); 404
C-H: CCC1C[CH]CC1SC + [H] (hydrogen atom); 404
C-H: CCC1[CH]CCC1SC + [H] (hydrogen atom); 406
C-H: C[CH]C1CCCC1SC + [H] (hydrogen atom); 415
C-H: [CH2]CC1CCCC1SC + [H] (hydrogen atom); 423

C=C(O)CC(C)C

C-C: [CH2]C(=C)O + C[CH]C (isopropyl radical); 319
O-H: C=C([O])CC(C)C + [H] (hydrogen atom); 356
C-C: C=C(O)C[CH]C + [CH3] (methyl radical); 374
C-H: C=C(O)[CH]C(C)C + [H] (hydrogen atom); 374
C-H: C=C(O)C[C](C)C + [H] (hydrogen atom); 407
C-H: [CH2]C(C)CC(=C)O + [H] (hydrogen atom); 426
C-C: C=[C]O + [CH2]C(C)C; 428
C-O: C=[C]CC(C)C + [OH] (hydroxyl radical); 458
C-H: [CH]=C(O)CC(C)C + [H] (hydrogen atom); 474

O=C(O)C1CCCC1O

C-H: O=C(O)[C]1CCCC1O + [H] (hydrogen atom); 376
C-C: O=[C]O + OC1[CH]CCC1; 385
C-H: O=C(O)C1CCC[C]1O + [H] (hydrogen atom); 391
C-O: O=C(O)C1[CH]CCC1 + [OH] (hydroxyl radical); 399
C-H: O=C(O)C1C[CH]CC1O + [H] (hydrogen atom); 406
C-H: O=C(O)C1[CH]CCC1O + [H] (hydrogen atom); 408
C-H: O=C(O)C1CC[CH]C1O + [H] (hydrogen atom); 413
O-H: [O]C1CCCC1C(=O)O + [H] (hydrogen atom); 448
C-O: O=[C]C1CCCC1O + [OH] (hydroxyl radical); 462
O-H: [O]C(=O)C1CCCC1O + [H] (hydrogen atom); 462

N#Cc1cc(Br)no1

C-Br: N#Cc1c[c]no1 + [Br] (bromine atom); 347
C-H: N#Cc1[c]c(Br)no1 + [H] (hydrogen atom); 517
C-C: [C]#N + Brc1c[c]on1; 556

CCc1cncnn1

C-C: [CH3] (methyl radical) + [CH2]c1cncnn1; 334
C-H: C[CH]c1cncnn1 + [H] (hydrogen atom); 368
C-C: [CH2]C (ethyl radical) + [c]1cncnn1; 424
C-H: [CH2]Cc1cncnn1 + [H] (hydrogen atom); 427
C-H: CCc1[c]ncnn1 + [H] (hydrogen atom); 437
C-H: CCc1cn[c]nn1 + [H] (hydrogen atom); 462